Bond dissociation enthalpy by substituent (calculated, gas phase, 298.15 K, from a machine-learned potential, ±0.02 eV)

| substituent | molecule | product | bond dissociation enthalpy (eV) |
| --- | --- | --- | --- |
| ethyl | CCc1cc(NC(C)=O)[nH]n1 | CCc1[c]c(NC(C)=O)[nH]n1 + [H] | 5.216 |
| hydroxy | CC(=O)Nc1cc(O)n[nH]1 | CC(=O)Nc1[c]c(O)n[nH]1 + [H] | 5.290 |
| acetyl | CC(=O)Nc1cc(C(C)=O)n[nH]1 | CC(=O)Nc1[c]c(C(C)=O)n[nH]1 + [H] | 5.301 |
| methylsulfonyl | CC(=O)Nc1cc(S(C)(=O)=O)n[nH]1 | CC(=O)Nc1[c]c(S(C)(=O)=O)n[nH]1 + [H] | 5.336 |
| nitro | CC(=O)Nc1cc([N+](=O)[O-])n[nH]1 | CC(=O)Nc1[c]c([N+](=O)[O-])n[nH]1 + [H] | 5.339 |

| substituent | molecule | product | bond dissociation enthalpy (eV) |
| --- | --- | --- | --- |
| dimethylamino | CN(C)c1ccc(P(C)C)[nH]1 | CN(C)c1c[c]c(P(C)C)[nH]1 + [H] | 5.127 |
| methoxy | COc1ccc(P(C)C)[nH]1 | COc1c[c]c(P(C)C)[nH]1 + [H] | 5.137 |
| propargyl | C#CCc1ccc(P(C)C)[nH]1 | C#CCc1c[c]c(P(C)C)[nH]1 + [H] | 5.142 |
| H | CP(C)c1ccc[nH]1 | CP(C)c1[c]cc[nH]1 + [H] | 5.149 |
| ethynyl | C#Cc1ccc(P(C)C)[nH]1 | C#Cc1c[c]c(P(C)C)[nH]1 + [H] | 5.158 |